# Bonds broken and formed, calculated (gas phase, 298.15 K, bond dissociation enthalpies in kJ/mol, ±2 kJ/mol)

CC(=O)C(C)CC(N)=O + F → CC(=O)C(F)CC(N)=O + C; broken C-C in CC(=O)C(C)CC(N)=O 336.4, F-H in F 570.3; formed C-F in CC(=O)C(F)CC(N)=O 429.7, C-H in C 438.0; ΔH 906.7 - 867.7 = 39.0 kJ/mol